Computed positions (Å) and forces (eV/Å, ±0.009), a distorted molecule. Atoms in the order of the SMILES, hydrogens last

# CO/C=C\C(=O)OCCl

Energy above the relaxed shape: 0.197 eV

atom	x (Å)	y (Å)	z (Å)	Fx (eV/Å)	Fy (eV/Å)	Fz (eV/Å)
C1	-0.725	-0.132	2.784	-0.322	-0.512	-1.816
O2	-0.399	-0.151	1.337	-0.042	0.009	2.094
C3	-1.289	0.494	0.604	-0.517	0.145	0.042
C4	-1.172	0.659	-0.710	-0.546	0.680	-1.074
C5	-0.072	0.265	-1.579	-0.739	0.292	-1.895
O6	-0.044	0.473	-2.782	-0.277	0.183	0.845
O7	0.893	-0.412	-0.976	1.214	-0.709	0.827
C8	1.984	-0.774	-1.777	0.116	-0.672	-1.245
Cl9	3.157	0.562	-1.940	-0.007	-0.019	0.197
H10	0.043	-0.719	3.232	0.427	-0.294	0.386
H11	-0.728	0.874	3.162	0.016	0.399	0.060
H12	-1.701	-0.615	2.909	0.202	0.166	0.122
H13	-2.183	0.892	1.094	0.300	-0.183	0.061
H14	-1.984	1.180	-1.225	0.433	-0.232	0.231
H15	2.498	-1.619	-1.280	-0.445	0.674	-0.336
H16	1.680	-0.992	-2.845	0.187	0.074	1.500